Reaction enthalpies from bond strengths, computed (gas phase, 298.15 K, bond dissociation enthalpies in kJ/mol, machine-learned potential, ±2 kJ/mol)

COc1ccncc1 + ammonia (N) -> COc1ccnc(N)c1 + hydrogen ([H][H]); broken C-H in COc1ccncc1 448, N-H in ammonia (N) 449; formed C-N in COc1ccnc(N)c1 438, H-H in hydrogen ([H][H]) 435; ΔH 897 - 873 = 24 kJ/mol

CS(=O)(=O)c1cc(CO)ccn1 + chlorine (ClCl) -> hydrogen chloride (Cl) + CS(=O)(=O)c1cc(C(O)Cl)ccn1; broken H-C in CS(=O)(=O)c1cc(CO)ccn1 343, Cl-Cl in chlorine (ClCl) 242; formed H-Cl in hydrogen chloride (Cl) 431, C-Cl in CS(=O)(=O)c1cc(C(O)Cl)ccn1 287; ΔH 585 - 718 = -133 kJ/mol